## Computed geometry and vibrations (gas phase, Å, at the energy minimum)

### O=C(O)CCC(=O)/C=C\C(F)F, C7H8F2O3

20
C7H8F2O3
C -2.565 0.766 0.228
O 3.649 -0.024 -0.789
H 0.082 -1.837 -0.947
C 0.419 -1.563 0.053
O 1.661 0.081 -1.816
C -1.786 -0.319 0.232
C -2.120 2.172 0.474
H 2.439 -2.305 -0.120
C -0.322 -0.319 0.490
F -2.510 2.551 1.721
H -1.055 2.341 0.377
H -3.623 0.672 0.016
C 1.919 -1.370 0.089
H -2.231 -1.278 -0.000
H 2.253 -1.025 1.066
O 0.249 0.604 1.034
H 0.117 -2.374 0.722
H 3.847 0.613 -1.487
F -2.779 2.980 -0.403
C 2.356 -0.364 -0.940

Harmonic vibrations (cm^-1): 17, 30, 35, 50, 96, 150, 193, 256, 267, 314, 370, 431, 450, 512, 536, 570, 617, 645, 656, 713, 770, 831, 848, 965, 996, 1010, 1058, 1085, 1094, 1116, 1141, 1167, 1218, 1246, 1263, 1325, 1360, 1385, 1397, 1435, 1452, 1460, 1464, 1700, 1757, 1816, 3044, 3074, 3097, 3128, 3168, 3179, 3190, 3774
Zero-point energy: 388 kJ/mol
Entropy at 298.15 K (vibrations below 60 cm^-1 counted as 60): 464.9 J/(mol K)
Rotational constants (GHz): 1.796, 0.417, 0.389

### O=C(O)CCC(=O)/C=C\CCO, C8H12O4

24
C8H12O4
C -0.034 -2.068 -0.320
H -1.148 -2.487 -2.125
H 0.602 -2.612 -2.303
H -0.762 -0.150 -2.005
H -2.113 0.000 1.590
C 0.989 2.302 0.736
H 2.019 2.047 0.966
O 1.593 1.019 -1.164
C -1.200 -1.430 0.367
H 0.903 -1.600 -0.026
C 0.060 0.229 1.750
O -0.520 1.756 -1.044
H -0.961 2.130 1.652
H 0.396 2.060 2.797
H 0.887 3.384 0.677
O -0.092 -0.729 -2.391
C -1.177 -0.430 1.257
H 1.191 0.464 -1.866
C -0.194 -2.036 -1.836
H -2.177 -1.790 0.054
H 0.021 -3.117 -0.017
O 1.069 -0.390 2.026
C 0.045 1.748 1.815
C 0.603 1.699 -0.591

Harmonic vibrations (cm^-1): 67, 74, 93, 102, 144, 167, 177, 215, 245, 289, 334, 408, 428, 445, 506, 562, 603, 647, 671, 705, 760, 823, 832, 858, 865, 914, 967, 991, 1004, 1029, 1032, 1093, 1110, 1127, 1198, 1210, 1214, 1235, 1269, 1279, 1348, 1361, 1367, 1388, 1422, 1444, 1459, 1478, 1481, 1495, 1518, 1680, 1743, 1780, 3023, 3035, 3071, 3083, 3114, 3119, 3130, 3133, 3153, 3171, 3475, 3737
Zero-point energy: 520 kJ/mol
Entropy at 298.15 K (vibrations below 60 cm^-1 counted as 60): 454.6 J/(mol K)
Rotational constants (GHz): 1.208, 0.865, 0.636

### O=C(O)CCC(=O)/C=C/S, C6H8O3S

18
C6H8O3S
C -1.266 -1.731 1.318
H -2.091 -0.025 2.230
C -0.958 0.602 0.503
C -1.166 -0.283 1.712
O -1.465 -2.138 0.203
O -1.144 -2.548 2.381
H -0.141 1.718 -1.804
C 1.860 1.039 -1.967
H 3.505 1.382 -3.549
C 0.415 0.417 -0.106
H -1.062 1.657 0.772
C 0.662 1.133 -1.375
H -1.237 -3.447 2.042
H -1.705 0.396 -0.264
H 2.627 0.435 -1.500
S 2.254 1.839 -3.458
O 1.263 -0.266 0.436
H -0.352 -0.179 2.426

Harmonic vibrations (cm^-1): 25, 42, 73, 97, 125, 148, 246, 253, 284, 297, 372, 494, 518, 534, 623, 654, 686, 794, 821, 839, 879, 964, 974, 987, 1010, 1064, 1119, 1164, 1219, 1250, 1266, 1324, 1330, 1400, 1435, 1452, 1461, 1627, 1744, 1818, 2726, 3046, 3070, 3094, 3130, 3176, 3191, 3772
Zero-point energy: 351 kJ/mol
Entropy at 298.15 K (vibrations below 60 cm^-1 counted as 60): 444.0 J/(mol K)
Rotational constants (GHz): 3.458, 0.399, 0.393

### O=C(O)CCC(=O)/C=C\S, C6H8O3S

18
C6H8O3S
H 2.269 -1.787 0.408
C 1.048 -1.633 -1.297
H 2.263 -0.196 -0.332
H 0.972 -0.300 1.872
O 0.075 1.131 -0.653
H -3.076 2.171 1.601
H -1.176 2.556 -1.008
H -0.145 -1.423 1.119
C -0.261 0.568 0.382
O 1.965 -1.723 -2.279
C 1.628 -1.031 -0.047
S -2.257 3.089 -0.409
C 0.542 -0.600 0.914
O -0.082 -2.026 -1.422
H 1.518 -2.130 -3.031
H -1.607 0.385 2.079
C -1.416 0.966 1.187
C -2.260 1.983 0.916

Harmonic vibrations (cm^-1): 32, 40, 60, 95, 162, 247, 264, 320, 329, 428, 482, 514, 541, 572, 636, 657, 703, 732, 746, 832, 854, 961, 977, 991, 1016, 1064, 1130, 1165, 1219, 1235, 1264, 1324, 1385, 1428, 1438, 1452, 1462, 1593, 1707, 1818, 2620, 3047, 3069, 3096, 3130, 3170, 3188, 3776
Zero-point energy: 353 kJ/mol
Entropy at 298.15 K (vibrations below 60 cm^-1 counted as 60): 431.6 J/(mol K)
Rotational constants (GHz): 2.506, 0.521, 0.481